Calculated geometry (gas phase, Å, at the energy minimum):

23
C9H10O4
C 3.2948 2.1353 -0.4619
C -2.9825 -1.4318 0.5126
C -1.6334 -0.8147 0.8259
O -1.0157 -0.5306 -0.4425
H -3.5665 -0.7377 -0.0916
C 1.9801 0.6538 -1.9726
H 2.2432 0.8615 -3.0021
C -4.2649 -1.9825 2.7819
C 0.1622 0.0904 -0.3770
O 0.6905 0.3812 0.6803
C 0.6953 0.3739 -1.7191
H -2.8413 -2.3382 -0.0758
O 4.1434 2.8792 -0.8677
H -1.0009 -1.4968 1.3898
H 4.0387 0.4431 -1.4873
O 2.4239 2.5030 0.4829
C 3.1122 0.7133 -0.9899
H -4.7715 -2.1967 3.6898
H 2.9338 0.0408 -0.1533
C -3.7005 -1.7433 1.7453
H -0.0191 0.3219 -2.5272
H -1.7345 0.1091 1.3912
H 1.8128 1.7659 0.6681

Structure: C#CCCOC(=O)/C=C\CC(=O)O